**Bonds broken and formed (computed, isolated molecules, 298.15 K, bond dissociation enthalpies in kJ/mol, machine-learned potential, ±2 kJ/mol)**

CCc1cccc(CC)n1 + [H][H] → CCc1ccccn1 + CC; broken C-C in CCc1cccc(CC)n1 412.3, H-H in [H][H] 435.4; formed C-H in CCc1ccccn1 447.1, C-H in CC 422.8; ΔH 847.7 - 869.9 = -22.2 kJ/mol